# Bonds broken and formed, calculated (gas phase, 298.15 K, bond dissociation enthalpies in kcal/mol, from a machine-learned potential, ±0.7 kcal/mol)

BrCOc1cccc(Cc2ccccc2)c1 + chloromethane (CCl) -> COc1cccc(Cc2ccccc2)c1 + ClCBr; broken O-C in BrCOc1cccc(Cc2ccccc2)c1 66.2, C-Cl in chloromethane (CCl) 83.6; formed O-C in COc1cccc(Cc2ccccc2)c1 64.8, C-Cl in ClCBr 79.5; ΔH 149.8 - 144.3 = 5.5 kcal/mol